Computed conformers (gas phase, atoms numbered as in the SMILES, hydrogens last, from a machine-learned potential, ±0.4 kJ/mol):

**ON[C@@]12CCSC[C@@H]1CC2**

{"conformer": "1", "shape": "H11-O1-N2-C3 -125°; O1-N2-C3-C4 -169°", "energy_above_the_lowest_kj_per_mol": 0.00}
{"conformer": "2", "shape": "H11-O1-N2-C3 -129°; O1-N2-C3-C4 -54°", "energy_above_the_lowest_kj_per_mol": 3.23}
{"conformer": "3", "shape": "H11-O1-N2-C3 126°; O1-N2-C3-C4 53°", "energy_above_the_lowest_kj_per_mol": 4.02}
{"conformer": "4", "shape": "H11-O1-N2-C3 123°; O1-N2-C3-C4 -77°", "energy_above_the_lowest_kj_per_mol": 6.66}
{"conformer": "5", "shape": "H11-O1-N2-C3 125°; O1-N2-C3-C4 176°", "energy_above_the_lowest_kj_per_mol": 9.43}

**ON[C@@]12CNN[C@@H]1C[C@@H](Br)N2C(F)F**

{"conformer": "1", "shape": "H15-O1-N2-C3 -125°; O1-N2-C3-C4 74°; C9-N11-C12-F13 -43°", "energy_above_the_lowest_kj_per_mol": 0.00}
{"conformer": "2", "shape": "H15-O1-N2-C3 -98°; O1-N2-C3-C4 -163°; C9-N11-C12-F13 71°", "energy_above_the_lowest_kj_per_mol": 0.45}
{"conformer": "3", "shape": "H15-O1-N2-C3 -132°; O1-N2-C3-C4 73°; C9-N11-C12-F13 58°", "energy_above_the_lowest_kj_per_mol": 2.41}
{"conformer": "4", "shape": "H15-O1-N2-C3 -98°; O1-N2-C3-C4 -145°; C9-N11-C12-F13 -48°", "energy_above_the_lowest_kj_per_mol": 11.46}
{"conformer": "5", "shape": "H15-O1-N2-C3 -99°; O1-N2-C3-C4 -158°; C9-N11-C12-F13 72°", "energy_above_the_lowest_kj_per_mol": 15.07}

**ON[C@@]12CNN[C@@H]1C[C@H](Br)N2C(F)F**

{"conformer": "1", "shape": "H15-O1-N2-C3 -112°; O1-N2-C3-C4 -163°; C9-N11-C12-F13 -132°", "energy_above_the_lowest_kj_per_mol": 0.00}
{"conformer": "2", "shape": "H15-O1-N2-C3 129°; O1-N2-C3-C4 -179°; C9-N11-C12-F13 -82°", "energy_above_the_lowest_kj_per_mol": 5.37}
{"conformer": "3", "shape": "H15-O1-N2-C3 127°; O1-N2-C3-C4 -59°; C9-N11-C12-F13 112°", "energy_above_the_lowest_kj_per_mol": 7.38}
{"conformer": "4", "shape": "H15-O1-N2-C3 70°; O1-N2-C3-C4 53°; C9-N11-C12-F13 -106°", "energy_above_the_lowest_kj_per_mol": 14.94}
{"conformer": "5", "shape": "H15-O1-N2-C3 -110°; O1-N2-C3-C4 -162°; C9-N11-C12-F13 -122°", "energy_above_the_lowest_kj_per_mol": 16.56}

**ON[C@@]12CNN[C@H]1C[C@@H](Br)N2C(F)F**

{"conformer": "1", "shape": "H15-O1-N2-C3 -124°; O1-N2-C3-C4 74°; C9-N11-C12-F13 -52°", "energy_above_the_lowest_kj_per_mol": 0.00}
{"conformer": "2", "shape": "H15-O1-N2-C3 127°; O1-N2-C3-C4 68°; C9-N11-C12-F13 -173°", "energy_above_the_lowest_kj_per_mol": 4.09}
{"conformer": "3", "shape": "H15-O1-N2-C3 109°; O1-N2-C3-C4 60°; C9-N11-C12-F13 -49°", "energy_above_the_lowest_kj_per_mol": 7.80}
{"conformer": "4", "shape": "H15-O1-N2-C3 119°; O1-N2-C3-C4 -52°; C9-N11-C12-F13 -173°; hydrogen bond N6-H···O1 2.19 Å", "energy_above_the_lowest_kj_per_mol": 9.60}
{"conformer": "5", "shape": "H15-O1-N2-C3 54°; O1-N2-C3-C4 73°; C9-N11-C12-F13 -75°", "energy_above_the_lowest_kj_per_mol": 12.94}